## Conformers (computed, isolated molecules, atoms numbered as in the SMILES, hydrogens last, ±0.004 eV)

### COC(=O)c1cccc(CCSC)c1

conformer,shape,energy above the lowest (eV)
1,C1-O2-C3-O4 0°; O2-C3-C5-C6 2°; C8-C9-C10-C11 101°; C9-C10-C11-S12 -62°; C10-C11-S12-C13 90°,0.000
2,C1-O2-C3-O4 0°; O2-C3-C5-C6 -178°; C8-C9-C10-C11 101°; C9-C10-C11-S12 -63°; C10-C11-S12-C13 90°,0.006
3,C1-O2-C3-O4 0°; O2-C3-C5-C6 2°; C8-C9-C10-C11 89°; C9-C10-C11-S12 -178°; C10-C11-S12-C13 -72°,0.016
4,C1-O2-C3-O4 0°; O2-C3-C5-C6 -179°; C8-C9-C10-C11 89°; C9-C10-C11-S12 -179°; C10-C11-S12-C13 -72°,0.022
5,C1-O2-C3-O4 0°; O2-C3-C5-C6 -179°; C8-C9-C10-C11 90°; C9-C10-C11-S12 179°; C10-C11-S12-C13 71°,0.023

### COC(=O)c1cccc(CC[N+](=O)[O-])c1

conformer,shape,energy above the lowest (eV)
1,C1-O2-C3-O4 0°; O2-C3-C5-C6 -1°; C8-C9-C10-C11 94°; C9-C10-C11-N12 -62°; C10-C11-N12-O13 127°,0.000
2,C1-O2-C3-O4 0°; O2-C3-C5-C6 -180°; C8-C9-C10-C11 94°; C9-C10-C11-N12 -61°; C10-C11-N12-O13 125°,0.012
3,C1-O2-C3-O4 -1°; O2-C3-C5-C6 179°; C8-C9-C10-C11 85°; C9-C10-C11-N12 62°; C10-C11-N12-O13 55°,0.020
4,C1-O2-C3-O4 0°; O2-C3-C5-C6 1°; C8-C9-C10-C11 92°; C9-C10-C11-N12 -179°; C10-C11-N12-O13 87°,0.032
5,C1-O2-C3-O4 0°; O2-C3-C5-C6 -179°; C8-C9-C10-C11 89°; C9-C10-C11-N12 -179°; C10-C11-N12-O13 -89°,0.032

### COC(=O)c1cccc(CCc2ccccc2)c1

conformer,shape,energy above the lowest (eV)
1,C1-O2-C3-O4 0°; O2-C3-C5-C6 -180°; C8-C9-C10-C11 86°; C9-C10-C11-C12 63°; C10-C11-C12-C13 83°,0.000
2,C1-O2-C3-O4 0°; O2-C3-C5-C6 -1°; C8-C9-C10-C11 -92°; C9-C10-C11-C12 64°; C10-C11-C12-C13 82°,0.001
3,C1-O2-C3-O4 0°; O2-C3-C5-C6 180°; C8-C9-C10-C11 93°; C9-C10-C11-C12 -63°; C10-C11-C12-C13 96°,0.005
4,C1-O2-C3-O4 0°; O2-C3-C5-C6 0°; C8-C9-C10-C11 84°; C9-C10-C11-C12 63°; C10-C11-C12-C13 83°,0.012
5,C1-O2-C3-O4 0°; O2-C3-C5-C6 -1°; C8-C9-C10-C11 -90°; C9-C10-C11-C12 180°; C10-C11-C12-C13 87°,0.036

### COCCc1cccc(-c2ccccc2)c1

conformer,shape,energy above the lowest (eV)
1,C1-O2-C3-C4 180°; O2-C3-C4-C5 180°; C3-C4-C5-C6 87°; C8-C9-C10-C11 -39°,0.000
2,C1-O2-C3-C4 180°; O2-C3-C4-C5 179°; C3-C4-C5-C6 93°; C8-C9-C10-C11 141°,0.000
3,C1-O2-C3-C4 -180°; O2-C3-C4-C5 180°; C3-C4-C5-C6 93°; C8-C9-C10-C11 39°,0.002
4,C1-O2-C3-C4 -178°; O2-C3-C4-C5 68°; C3-C4-C5-C6 103°; C8-C9-C10-C11 38°,0.003
5,C1-O2-C3-C4 -176°; O2-C3-C4-C5 67°; C3-C4-C5-C6 99°; C8-C9-C10-C11 143°,0.013